# Computed reaction thermochemistry (isolated molecules, 298.15 K, ±3 kJ/mol)

| reaction | type | heat of reaction (kJ/mol) |
| --- | --- | --- |
| O=C(Nc1ccccn1)NC1CCNC2CCC21 + O[N+](=O)[O-] = O=C(Nc1ncccc1[N+](=O)[O-])NC1CCNC2CCC21 + O | nitration of the aromatic ring with nitric acid | -115 |
| O=C(Nc1ccccn1)NC1CCNC2CCC21 + ClCl = O=C(Nc1ccccn1)NC1(Cl)CCNC2CCC21 + Cl | chlorination of a saturated carbon | -129 |
| O=C(Nc1ccccn1)NC1CCNC2CCC21 + ClCl = O=C(Nc1cccc(Cl)n1)NC1CCNC2CCC21 + Cl | chlorination of the aromatic ring | -127 |
| O=C(Nc1ccccn1)NC1CCNC2CCC21 + O = Nc1ccccn1 + O=C(O)NC1CCNC2CCC21 | hydrolysis of the C(=O)-N bond | 11 |
| CC(C)CN=CCCc1ccccc1 + [H][H] = CC(C)CNCCCc1ccccc1 | hydrogenation of the C=N bond | -76 |
| CC(C)CN=CCCc1ccccc1 + C = CCC=NCC(C)C + Cc1ccccc1 | exchange of groups with methane | 17 |
| CC(C)CN=CCCc1ccccc1 + ClCl = CC(C)CN=CCC(Cl)c1ccccc1 + Cl | chlorination of a saturated carbon | -127 |
| CC(C)CN=CCCc1ccccc1 + O[N+](=O)[O-] = CC(C)CN=CCCc1cccc([N+](=O)[O-])c1 + O | nitration of the aromatic ring with nitric acid | -130 |
| C=Cc1cccc(NCCO)c1 + O[N+](=O)[O-] = C=Cc1ccc([N+](=O)[O-])c(NCCO)c1 + O | nitration of the aromatic ring with nitric acid | -135 |
| C=Cc1cccc(NCCO)c1 + C = C=C + Cc1cccc(NCCO)c1 | exchange of groups with methane | 29 |
| C=Cc1cccc(NCCO)c1 + C = C=Cc1cccc(NC)c1 + CCO | exchange of groups with methane | 21 |
| C=Cc1cccc(NCCO)c1 + ClCl = C=Cc1cccc(NCC(O)Cl)c1 + Cl | chlorination of a saturated carbon | -146 |
| OCc1ccc2c(Br)c[nH]c2c1 + Cl = OCc1ccc2c(Cl)c[nH]c2c1 + Br | exchange of bromine for chlorine | 7 |
| OCc1ccc2c(Br)c[nH]c2c1 + C = CO + Cc1ccc2c(Br)c[nH]c2c1 | exchange of groups with methane | 19 |
| OCc1ccc2c(Br)c[nH]c2c1 + ClCl = OC(Cl)c1ccc2c(Br)c[nH]c2c1 + Cl | chlorination of a saturated carbon | -141 |
| OCc1ccc2c(Br)c[nH]c2c1 + ClCl = OCc1ccc2c(Br)c[nH]c2c1Cl + Cl | chlorination of the aromatic ring | -125 |
| CC(C)COC(=O)C(O)C=O + NO = CC(C)COC(=O)C(O)C=NO + O | oxime formation | -54 |
| CC(C)COC(=O)C(O)C=O + ClCl = CC(C)C(Cl)OC(=O)C(O)C=O + Cl | chlorination of a saturated carbon | -122 |
| CC(C)COC(=O)C(O)C=O + C#N = CC(C)COC(=O)C(O)C(O)C#N | addition of hydrogen cyanide to the carbonyl group | -69 |
| CC(C)COC(=O)C(O)C=O + O = CC(C)CO + O=CC(O)C(=O)O | hydrolysis of the C(=O)-O bond | 16 |
| FC(F)(F)OCC(Br)C(F)(F)F + C = CCOC(F)(F)F + FC(F)(F)CBr | exchange of groups with methane | -1 |
| FC(F)(F)OCC(Br)C(F)(F)F + Cl = FC(F)(F)OCC(Cl)C(F)(F)F + Br | exchange of bromine for chlorine | 8 |
| FC(F)(F)OCC(Br)C(F)(F)F + ClCl = FC(F)(F)OCC(Cl)(Br)C(F)(F)F + Cl | chlorination of a saturated carbon | -90 |
| FC(F)(F)OCC(Br)C(F)(F)F + C = CC(Br)C(F)(F)F + COC(F)(F)F | exchange of groups with methane | 0 |
| NC(=O)NC(=S)NCCl + O = N + O=C(O)NC(=S)NCCl | hydrolysis of the C(=O)-N bond | 5 |
| NC(=O)NC(=S)NCCl + O = NC(=O)O + NC(=S)NCCl | hydrolysis of the C(=O)-N bond | 6 |
| NC(=O)NC(=S)NCCl + ClCl = NC(=O)NC(=S)NC(Cl)Cl + Cl | chlorination of a saturated carbon | -105 |
| NC(=O)NC(=S)NCCl + O = NC(=O)NC(=S)NCO + Cl | exchange of chlorine for hydroxyl | -2 |
| COC(=O)CC(=O)CC1CC1 + [H][H] = CCCCC(=O)CC(=O)OC | opening of the three-membered ring with hydrogen | -153 |
| COC(=O)CC(=O)CC1CC1 + [H][H] = COC(=O)CC(=O)CC(C)C | opening of the three-membered ring with hydrogen | -159 |
| COC(=O)CC(=O)CC1CC1 + CN = CN=C(CC(=O)OC)CC1CC1 + O | imine formation with methylamine | -4 |
| COC(=O)CC(=O)CC1CC1 + [H][H] = COC(=O)CC(O)CC1CC1 | hydrogenation of the C=O bond | -77 |
| CCC(Br)[Si](C)(C)C + C = CCC + C[Si](C)(C)CBr | exchange of groups with methane | 17 |
| CCC(Br)[Si](C)(C)C + N = CCC(N)[Si](C)(C)C + Br | exchange of bromine for amino | 40 |
| CCC(Br)[Si](C)(C)C + Cl = CCC(Cl)[Si](C)(C)C + Br | exchange of bromine for chlorine | 12 |
| CCC(Br)[Si](C)(C)C + C = CC + CC(Br)[Si](C)(C)C | exchange of groups with methane | 13 |
| CN(C)C(N)(C#N)Cc1ccc(C(F)(F)F)cc1 + O[N+](=O)[O-] = CN(C)C(N)(C#N)Cc1ccc(C(F)(F)F)c([N+](=O)[O-])c1 + O | nitration of the aromatic ring with nitric acid | -90 |
| CN(C)C(N)(C#N)Cc1ccc(C(F)(F)F)cc1 + O[N+](=O)[O-] = CN(C)C(N)(C#N)Cc1ccc(C(F)(F)F)cc1[N+](=O)[O-] + O | nitration of the aromatic ring with nitric acid | -108 |
| CN(C)C(N)(C#N)Cc1ccc(C(F)(F)F)cc1 + C = CN(C)C(C)(N)C#N + Cc1ccc(C(F)(F)F)cc1 | exchange of groups with methane | 11 |
| CN(C)C(N)(C#N)Cc1ccc(C(F)(F)F)cc1 + ClCl = CN(C)C(N)(C#N)Cc1ccc(C(F)(F)F)cc1Cl + Cl | chlorination of the aromatic ring | -120 |
| COCOC(=O)C(O)C(C)C = COCOC(=O)C(=O)C(C)C + [H][H] | loss of hydrogen from the alcohol | 95 |
| COCOC(=O)C(O)C(C)C + C = CC(C)C + COCOC(=O)CO | exchange of groups with methane | 29 |
| COCOC(=O)C(O)C(C)C + ClCl = COC(Cl)OC(=O)C(O)C(C)C + Cl | chlorination of a saturated carbon | -124 |
| COCOC(=O)C(O)C(C)C + O = CC(C)C(O)C(=O)O + COCO | hydrolysis of the C(=O)-O bond | 8 |